Calculated bond dissociation enthalpy by substituent (isolated molecules, 298.15 K, ±0.6 kcal/mol)

{"substituent": "vinyl", "molecule": "C=CCNS(=O)(=O)c1cccc(C(=O)OC)c1", "product": "C=CCNS(=O)(=O)c1cc[c]c(C(=O)OC)c1 + [H]", "bond_dissociation_enthalpy_kcal_per_mol": 114.1}
{"substituent": "fluoro", "molecule": "COC(=O)c1cccc(S(=O)(=O)NCF)c1", "product": "COC(=O)c1[c]ccc(S(=O)(=O)NCF)c1 + [H]", "bond_dissociation_enthalpy_kcal_per_mol": 115.3}
{"substituent": "methoxy", "molecule": "COCNS(=O)(=O)c1cccc(C(=O)OC)c1", "product": "COCNS(=O)(=O)c1cc[c]c(C(=O)OC)c1 + [H]", "bond_dissociation_enthalpy_kcal_per_mol": 115.2}
{"substituent": "H", "molecule": "CNS(=O)(=O)c1cccc(C(=O)OC)c1", "product": "CNS(=O)(=O)c1cc[c]c(C(=O)OC)c1 + [H]", "bond_dissociation_enthalpy_kcal_per_mol": 114.4}
{"substituent": "isopropyl", "molecule": "COC(=O)c1cccc(S(=O)(=O)NCC(C)C)c1", "product": "COC(=O)c1[c]ccc(S(=O)(=O)NCC(C)C)c1 + [H]", "bond_dissociation_enthalpy_kcal_per_mol": 114.3}
{"substituent": "ethynyl", "molecule": "C#CCNS(=O)(=O)c1cccc(C(=O)OC)c1", "product": "C#CCNS(=O)(=O)c1cc[c]c(C(=O)OC)c1 + [H]", "bond_dissociation_enthalpy_kcal_per_mol": 114.4}
{"substituent": "hydroxy", "molecule": "COC(=O)c1cccc(S(=O)(=O)NCO)c1", "product": "COC(=O)c1[c]ccc(S(=O)(=O)NCO)c1 + [H]", "bond_dissociation_enthalpy_kcal_per_mol": 114.5}
{"substituent": "dimethylamino", "molecule": "COC(=O)c1cccc(S(=O)(=O)NCN(C)C)c1", "product": "COC(=O)c1[c]ccc(S(=O)(=O)NCN(C)C)c1 + [H]", "bond_dissociation_enthalpy_kcal_per_mol": 115.3}
{"substituent": "cyclopropyl", "molecule": "COC(=O)c1cccc(S(=O)(=O)NCC2CC2)c1", "product": "COC(=O)c1[c]ccc(S(=O)(=O)NCC2CC2)c1 + [H]", "bond_dissociation_enthalpy_kcal_per_mol": 114.4}
{"substituent": "methylthio", "molecule": "COC(=O)c1cccc(S(=O)(=O)NCSC)c1", "product": "COC(=O)c1[c]ccc(S(=O)(=O)NCSC)c1 + [H]", "bond_dissociation_enthalpy_kcal_per_mol": 114.4}
{"substituent": "nitro", "molecule": "COC(=O)c1cccc(S(=O)(=O)NC[N+](=O)[O-])c1", "product": "COC(=O)c1[c]ccc(S(=O)(=O)NC[N+](=O)[O-])c1 + [H]", "bond_dissociation_enthalpy_kcal_per_mol": 114.6}
{"substituent": "ethyl", "molecule": "CCCNS(=O)(=O)c1cccc(C(=O)OC)c1", "product": "CCCNS(=O)(=O)c1cc[c]c(C(=O)OC)c1 + [H]", "bond_dissociation_enthalpy_kcal_per_mol": 114.4}
{"substituent": "bromo", "molecule": "COC(=O)c1cccc(S(=O)(=O)NCBr)c1", "product": "COC(=O)c1[c]ccc(S(=O)(=O)NCBr)c1 + [H]", "bond_dissociation_enthalpy_kcal_per_mol": 115.4}
{"substituent": "methyl", "molecule": "CCNS(=O)(=O)c1cccc(C(=O)OC)c1", "product": "CCNS(=O)(=O)c1cc[c]c(C(=O)OC)c1 + [H]", "bond_dissociation_enthalpy_kcal_per_mol": 114.4}
{"substituent": "carboxy", "molecule": "COC(=O)c1cccc(S(=O)(=O)NCC(=O)O)c1", "product": "COC(=O)c1[c]ccc(S(=O)(=O)NCC(=O)O)c1 + [H]", "bond_dissociation_enthalpy_kcal_per_mol": 115.3}
{"substituent": "mercapto", "molecule": "COC(=O)c1cccc(S(=O)(=O)NCS)c1", "product": "COC(=O)c1[c]ccc(S(=O)(=O)NCS)c1 + [H]", "bond_dissociation_enthalpy_kcal_per_mol": 114.4}
{"substituent": "formyl", "molecule": "COC(=O)c1cccc(S(=O)(=O)NCC=O)c1", "product": "COC(=O)c1[c]ccc(S(=O)(=O)NCC=O)c1 + [H]", "bond_dissociation_enthalpy_kcal_per_mol": 114.2}
{"substituent": "hydroxymethyl", "molecule": "COC(=O)c1cccc(S(=O)(=O)NCCO)c1", "product": "COC(=O)c1[c]ccc(S(=O)(=O)NCCO)c1 + [H]", "bond_dissociation_enthalpy_kcal_per_mol": 114.2}
{"substituent": "chloro", "molecule": "COC(=O)c1cccc(S(=O)(=O)NCCl)c1", "product": "COC(=O)c1[c]ccc(S(=O)(=O)NCCl)c1 + [H]", "bond_dissociation_enthalpy_kcal_per_mol": 114.3}
{"substituent": "acetyl", "molecule": "COC(=O)c1cccc(S(=O)(=O)NCC(C)=O)c1", "product": "COC(=O)c1[c]ccc(S(=O)(=O)NCC(C)=O)c1 + [H]", "bond_dissociation_enthalpy_kcal_per_mol": 114.2}

{"substituent": "methoxy", "molecule": "COCNc1ccccc1", "product": "COCNc1[c]cccc1 + [H]", "bond_dissociation_enthalpy_kcal_per_mol": 112.9}
{"substituent": "benzyl", "molecule": "c1ccc(CCNc2ccccc2)cc1", "product": "[c]1ccccc1NCCc1ccccc1 + [H]", "bond_dissociation_enthalpy_kcal_per_mol": 112.2}
{"substituent": "chloro", "molecule": "ClCNc1ccccc1", "product": "ClCNc1[c]cccc1 + [H]", "bond_dissociation_enthalpy_kcal_per_mol": 112.8}
{"substituent": "fluoro", "molecule": "FCNc1ccccc1", "product": "FCNc1[c]cccc1 + [H]", "bond_dissociation_enthalpy_kcal_per_mol": 112.8}
{"substituent": "dimethylamino", "molecule": "CN(C)CNc1ccccc1", "product": "CN(C)CNc1[c]cccc1 + [H]", "bond_dissociation_enthalpy_kcal_per_mol": 112.3}
{"substituent": "cyclopropyl", "molecule": "c1ccc(NCC2CC2)cc1", "product": "[c]1ccccc1NCC1CC1 + [H]", "bond_dissociation_enthalpy_kcal_per_mol": 112.8}
{"substituent": "hydroxymethyl", "molecule": "OCCNc1ccccc1", "product": "OCCNc1[c]cccc1 + [H]", "bond_dissociation_enthalpy_kcal_per_mol": 112.1}
{"substituent": "tert-butyl", "molecule": "CC(C)(C)CNc1ccccc1", "product": "CC(C)(C)CNc1[c]cccc1 + [H]", "bond_dissociation_enthalpy_kcal_per_mol": 112.1}
{"substituent": "vinyl", "molecule": "C=CCNc1ccccc1", "product": "C=CCNc1[c]cccc1 + [H]", "bond_dissociation_enthalpy_kcal_per_mol": 112.7}
{"substituent": "ethynyl", "molecule": "C#CCNc1ccccc1", "product": "C#CCNc1[c]cccc1 + [H]", "bond_dissociation_enthalpy_kcal_per_mol": 112.4}
{"substituent": "aminomethyl", "molecule": "NCCNc1ccccc1", "product": "NCCNc1[c]cccc1 + [H]", "bond_dissociation_enthalpy_kcal_per_mol": 112.5}
{"substituent": "nitro", "molecule": "O=[N+]([O-])CNc1ccccc1", "product": "O=[N+]([O-])CNc1[c]cccc1 + [H]", "bond_dissociation_enthalpy_kcal_per_mol": 112.5}
{"substituent": "methyl", "molecule": "CCNc1ccccc1", "product": "CCNc1[c]cccc1 + [H]", "bond_dissociation_enthalpy_kcal_per_mol": 112.6}
{"substituent": "hydroxy", "molecule": "OCNc1ccccc1", "product": "OCNc1[c]cccc1 + [H]", "bond_dissociation_enthalpy_kcal_per_mol": 113.2}
{"substituent": "carbamoyl", "molecule": "NC(=O)CNc1ccccc1", "product": "NC(=O)CNc1[c]cccc1 + [H]", "bond_dissociation_enthalpy_kcal_per_mol": 113.1}
{"substituent": "formyl", "molecule": "O=CCNc1ccccc1", "product": "O=CCNc1[c]cccc1 + [H]", "bond_dissociation_enthalpy_kcal_per_mol": 112.6}
{"substituent": "acetyl", "molecule": "CC(=O)CNc1ccccc1", "product": "CC(=O)CNc1[c]cccc1 + [H]", "bond_dissociation_enthalpy_kcal_per_mol": 112.6}
{"substituent": "mercapto", "molecule": "SCNc1ccccc1", "product": "SCNc1[c]cccc1 + [H]", "bond_dissociation_enthalpy_kcal_per_mol": 112.0}
{"substituent": "methoxycarbonyl", "molecule": "COC(=O)CNc1ccccc1", "product": "COC(=O)CNc1[c]cccc1 + [H]", "bond_dissociation_enthalpy_kcal_per_mol": 112.7}
{"substituent": "trifluoromethyl", "molecule": "FC(F)(F)CNc1ccccc1", "product": "FC(F)(F)CNc1[c]cccc1 + [H]", "bond_dissociation_enthalpy_kcal_per_mol": 112.0}